# Bonds broken and formed (computed, gas phase, 298.15 K, bond dissociation enthalpies in kcal/mol, ±0.6 kcal/mol)

N#Cc1ccnc(Cc2ccccc2)n1 + ammonia (N) → aminomethylbenzene (NCc1ccccc1) + N#Cc1ccncn1
Broken: C-C in N#Cc1ccnc(Cc2ccccc2)n1 91.5, N-H in ammonia (N) 107.2
Formed: C-N in aminomethylbenzene (NCc1ccccc1) 73.0, C-H in N#Cc1ccncn1 109.9
ΔH = 198.7 - 182.9 = 15.8 kcal/mol

NC(=O)c1ccnc([N+](=O)[O-])n1 + hydrogen chloride (Cl) → NCl + O=Cc1ccnc([N+](=O)[O-])n1
Broken: N-C in NC(=O)c1ccnc([N+](=O)[O-])n1 108.0, Cl-H in hydrogen chloride (Cl) 103.0
Formed: N-Cl in NCl 61.3, C-H in O=Cc1ccnc([N+](=O)[O-])n1 94.7
ΔH = 211.0 - 156.0 = 55.0 kcal/mol